## Conformers (computed, isolated molecules, atoms numbered as in the SMILES, hydrogens last, from a machine-learned potential, ±0.1 kcal/mol)

### CC(=O)OCNCOC(C)=O

| conformer | shape | energy above the lowest (kcal/mol) |
| --- | --- | --- |
| 1 | C1-C2-O4-C5 180°; C2-O4-C5-N6 178°; O4-C5-N6-C7 -74°; C5-N6-C7-O8 64°; N6-C7-O8-C9 66° | 0.00 |
| 2 | C1-C2-O4-C5 -179°; C2-O4-C5-N6 -178°; O4-C5-N6-C7 -84°; C5-N6-C7-O8 -64°; N6-C7-O8-C9 -71° | 2.38 |
| 3 | C1-C2-O4-C5 -179°; C2-O4-C5-N6 -177°; O4-C5-N6-C7 74°; C5-N6-C7-O8 -75°; N6-C7-O8-C9 176° | 2.91 |
| 4 | C1-C2-O4-C5 -170°; C2-O4-C5-N6 152°; O4-C5-N6-C7 -68°; C5-N6-C7-O8 -59°; N6-C7-O8-C9 102° | 3.78 |
| 5 | C1-C2-O4-C5 179°; C2-O4-C5-N6 -173°; O4-C5-N6-C7 66°; C5-N6-C7-O8 82°; N6-C7-O8-C9 178° | 4.33 |

### CC(=O)OCNC[N+](=O)[O-]

| conformer | shape | energy above the lowest (kcal/mol) |
| --- | --- | --- |
| 1 | C1-C2-O4-C5 -178°; C2-O4-C5-N6 166°; O4-C5-N6-C7 -61°; C5-N6-C7-N8 75°; N6-C7-N8-O9 46° | 0.00 |
| 2 | C1-C2-O4-C5 179°; C2-O4-C5-N6 -70°; O4-C5-N6-C7 -128°; C5-N6-C7-N8 -68°; N6-C7-N8-O9 -179° | 0.08 |
| 3 | C1-C2-O4-C5 177°; C2-O4-C5-N6 71°; O4-C5-N6-C7 67°; C5-N6-C7-N8 92°; N6-C7-N8-O9 163° | 0.81 |
| 4 | C1-C2-O4-C5 -178°; C2-O4-C5-N6 -176°; O4-C5-N6-C7 -76°; C5-N6-C7-N8 -69°; N6-C7-N8-O9 164° | 2.19 |

### CC(=O)OCNCc1ccccc1

| conformer | shape | energy above the lowest (kcal/mol) |
| --- | --- | --- |
| 1 | C1-C2-O4-C5 174°; C2-O4-C5-N6 -67°; O4-C5-N6-C7 -59°; C5-N6-C7-C8 74°; N6-C7-C8-C9 -119° | 0.00 |
| 2 | C1-C2-O4-C5 179°; C2-O4-C5-N6 -71°; O4-C5-N6-C7 -57°; C5-N6-C7-C8 -65°; N6-C7-C8-C9 118° | 0.49 |
| 3 | C1-C2-O4-C5 -173°; C2-O4-C5-N6 101°; O4-C5-N6-C7 -67°; C5-N6-C7-C8 76°; N6-C7-C8-C9 -133° | 1.47 |
| 4 | C1-C2-O4-C5 -179°; C2-O4-C5-N6 178°; O4-C5-N6-C7 -60°; C5-N6-C7-C8 -64°; N6-C7-C8-C9 124° | 2.20 |
| 5 | C1-C2-O4-C5 -180°; C2-O4-C5-N6 -180°; O4-C5-N6-C7 -62°; C5-N6-C7-C8 -175°; N6-C7-C8-C9 -131° | 2.33 |

### CC(C)(C)CNCC1CC1

| conformer | shape | energy above the lowest (kcal/mol) |
| --- | --- | --- |
| 1 | C1-C2-C5-N6 -63°; C2-C5-N6-C7 177°; C5-N6-C7-C8 174°; N6-C7-C8-C9 -153° | 0.00 |
| 2 | C1-C2-C5-N6 59°; C2-C5-N6-C7 170°; C5-N6-C7-C8 63°; N6-C7-C8-C9 80° | 0.80 |
| 3 | C1-C2-C5-N6 -62°; C2-C5-N6-C7 179°; C5-N6-C7-C8 -73°; N6-C7-C8-C9 165° | 0.86 |
| 4 | C1-C2-C5-N6 180°; C2-C5-N6-C7 -176°; C5-N6-C7-C8 -177°; N6-C7-C8-C9 -81° | 1.07 |
| 5 | C1-C2-C5-N6 -57°; C2-C5-N6-C7 108°; C5-N6-C7-C8 178°; N6-C7-C8-C9 -84° | 1.18 |

### CC(C)(C)CNCCc1ccccc1

| conformer | shape | energy above the lowest (kcal/mol) |
| --- | --- | --- |
| 1 | C1-C2-C5-N6 63°; C2-C5-N6-C7 -178°; C5-N6-C7-C8 -177°; N6-C7-C8-C9 62°; C7-C8-C9-C10 80° | 0.00 |
| 2 | C1-C2-C5-N6 -64°; C2-C5-N6-C7 178°; C5-N6-C7-C8 175°; N6-C7-C8-C9 -62°; C7-C8-C9-C10 -77° | 0.00 |
| 3 | C1-C2-C5-N6 60°; C2-C5-N6-C7 174°; C5-N6-C7-C8 65°; N6-C7-C8-C9 58°; C7-C8-C9-C10 -98° | 0.73 |
| 4 | C1-C2-C5-N6 179°; C2-C5-N6-C7 177°; C5-N6-C7-C8 179°; N6-C7-C8-C9 -180°; C7-C8-C9-C10 92° | 1.30 |

### CC(C)(C)CNCO

| conformer | shape | energy above the lowest (kcal/mol) |
| --- | --- | --- |
| 1 | C1-C2-C5-N6 -178°; C2-C5-N6-C7 -167°; C5-N6-C7-O8 -64°; N6-C7-O8-H23 73° | 0.00 |
| 2 | C1-C2-C5-N6 -178°; C2-C5-N6-C7 -174°; C5-N6-C7-O8 174°; N6-C7-O8-H23 -50° | 1.03 |
| 3 | C1-C2-C5-N6 177°; C2-C5-N6-C7 -109°; C5-N6-C7-O8 174°; N6-C7-O8-H23 -49° | 2.15 |